Computed conformers (gas phase, atoms numbered as in the SMILES, hydrogens last, from a machine-learned potential, ±0.4 kJ/mol)

**C1CC[C@H]2NCCC[C@H]2SC1**

conformer: shape | energy above the lowest (kJ/mol)
1: C3 on C4 equatorial; S10 on C9 axial | 0.00
2: C3 on C4 axial; S10 on C9 equatorial | 11.29
3: C3 on C4 axial; S10 on C9 equatorial | 13.31
4: differs in other angles | 17.02
5: differs in other angles | 17.47

**C1CC[C@H]2NCCC[C@@H]2SC1**

1: C3 on C4 equatorial; S10 on C9 equatorial | 0.00
2: C3 on C4 equatorial; S10 on C9 equatorial | 4.59
3: differs in other angles | 15.79
4: differs in other angles | 22.64
5: differs in other angles | 27.33

**CC(=O)Cn1nncc1C(N)N**

1: C1-C2-C4-N5 170°; C2-C4-N5-N6 125°; C8-C9-C10-N11 12°; C9-C10-N11-H20 -71°; C9-C10-N12-H22 -179° | 0.00
2: C1-C2-C4-N5 -165°; C2-C4-N5-N6 99°; C8-C9-C10-N11 -97°; C9-C10-N11-H20 73°; C9-C10-N12-H22 -68°; hydrogen bond N11-H···O3 2.10 Å | 1.05
3: C1-C2-C4-N5 -24°; C2-C4-N5-N6 91°; C8-C9-C10-N11 10°; C9-C10-N11-H20 177°; C9-C10-N12-H22 -168° | 1.66
4: C1-C2-C4-N5 83°; C2-C4-N5-N6 -83°; C8-C9-C10-N11 -127°; C9-C10-N11-H20 -179°; C9-C10-N12-H22 -64°; hydrogen bond N12-H···O3 2.17 Å | 3.20
5: C1-C2-C4-N5 65°; C2-C4-N5-N6 -99°; C8-C9-C10-N11 6°; C9-C10-N11-H20 173°; C9-C10-N12-H22 67° | 6.26

**O=C(O)[C@H](Cc1ncno1)c1cnccn1**

1: O1-C2-O3-H17 1°; O1-C2-C4-C5 -6°; C2-C4-C5-C6 169°; C4-C5-C6-N7 -16°; C2-C4-C11-C12 -118° | 0.00
2: O1-C2-O3-H17 -176°; O1-C2-C4-C5 -93°; C2-C4-C5-C6 169°; C4-C5-C6-N7 -25°; C2-C4-C11-C12 -132°; hydrogen bond O3-H···N16 1.82 Å | 4.31
3: O1-C2-O3-H17 1°; O1-C2-C4-C5 -159°; C2-C4-C5-C6 63°; C4-C5-C6-N7 12°; C2-C4-C11-C12 -71° | 7.26
4: O1-C2-O3-H17 -2°; O1-C2-C4-C5 149°; C2-C4-C5-C6 -63°; C4-C5-C6-N7 19°; C2-C4-C11-C12 31° | 8.63

**O=S(=O)(c1cnnnc1)c1cccc2ocnc12**

1: O1-S2-C4-C5 -155°; O1-S2-C10-C11 5° | 0.00
2: O1-S2-C4-C5 -23°; O1-S2-C10-C11 113° | 23.11

**CN(C)/C=N/CO**

1: C1-N2-C4-N5 161°; C4-N5-C6-O7 114°; N5-C6-O7-H17 44° | 0.00
2: C1-N2-C4-N5 -157°; C4-N5-C6-O7 -5°; N5-C6-O7-H17 175° | 6.20

17
CN(C)/C=N/CO conformer 1, 0.00 kJ/mol
C -1.533 -1.508 -0.880
N -0.355 -1.035 -0.191
C -0.101 -1.597 1.116
C 0.128 0.202 -0.475
N 0.917 0.848 0.293
C 1.378 2.116 -0.210
O 0.883 3.177 0.581
H -1.596 -1.039 -1.860
H -1.473 -2.586 -1.017
H -2.449 -1.280 -0.326
H 0.905 -1.332 1.426
H -0.802 -1.213 1.863
H -0.201 -2.679 1.061
H -0.193 0.587 -1.448
H 2.471 2.116 -0.200
H 1.035 2.322 -1.229
H 0.987 2.901 1.495

17
CN(C)/C=N/CO conformer 2, 6.20 kJ/mol
C -0.692 2.086 -0.619
N -0.833 0.668 -0.383
C -1.488 -0.084 -1.429
C 0.140 0.043 0.348
N 0.364 -1.209 0.258
C 1.331 -1.792 1.134
O 2.007 -0.825 1.933
H -0.223 2.555 0.243
H -0.084 2.300 -1.505
H -1.674 2.534 -0.762
H -0.858 -0.169 -2.321
H -1.702 -1.085 -1.070
H -2.415 0.420 -1.698
H 0.677 0.700 1.028
H 0.818 -2.511 1.780
H 2.054 -2.336 0.521
H 2.577 -1.295 2.543